Relaxed molecules: calculated positions (Å); atoms in the order of the SMILES, hydrogens last

atom x y z
N1 1.046 3.051 3.937
C2 0.760 2.284 3.119
C3 0.409 1.330 2.104
C4 -0.670 0.465 2.310
C5 -1.003 -0.453 1.331
C6 -0.268 -0.515 0.143
C7 -0.675 -1.528 -0.875
O8 -1.552 -2.330 -0.651
C9 0.051 -1.547 -2.219
C10 -0.203 -0.308 -3.025
O11 0.574 0.498 -3.405
F12 -1.513 -0.183 -3.298
C13 0.807 0.351 -0.055
C14 1.149 1.274 0.924
H15 -1.233 0.522 3.230
H16 -1.830 -1.134 1.464
H17 -0.336 -2.403 -2.766
H18 1.125 -1.646 -2.080
H19 1.385 0.324 -0.968
H20 1.979 1.948 0.778

Bonds of each atom but hydrogen, with their lengths:
N1: C2 1.157
C2: N1 1.157, C3 1.437
C3: C2 1.437, C4 1.398, C14 1.394
C4: C3 1.398, C5 1.383, H15 1.080
C5: C4 1.383, C6 1.398, H16 1.080
C6: C5 1.398, C7 1.493, C13 1.395
C7: C6 1.493, O8 1.209, C9 1.528
O8: C7 1.209
C9: C7 1.528, C10 1.500, H17 1.087, H18 1.087
C10: C9 1.500, O11 1.182, F12 1.344
O11: C10 1.182
F12: C10 1.344
C13: C6 1.395, C14 1.388, H19 1.081
C14: C3 1.394, C13 1.388, H20 1.079

Double bonds: C7=O8, C10=O11
Triple bond: N1#C2
Aromatic bonds: C3:C4, C3:C14, C4:C5, C5:C6, C6:C13, C13:C14

SMILES: N#Cc1ccc(C(=O)CC(=O)F)cc1


atom x y z
C1 -2.888 0.305 2.440
O2 -2.372 0.136 1.114
C3 -1.229 0.795 0.873
O4 -0.661 1.460 1.704
C5 -0.789 0.623 -0.555
C6 0.711 0.796 -0.730
C7 1.052 1.404 -2.067
O8 0.254 1.789 -2.886
C9 1.546 -0.484 -0.529
C10 1.268 -1.536 -1.600
C11 1.350 -1.070 0.864
H12 -3.806 -0.269 2.469
H13 -3.084 1.355 2.636
H14 -2.176 -0.067 3.171
H15 -1.306 1.387 -1.140
H16 -1.147 -0.334 -0.928
H17 1.055 1.524 0.014
H18 2.138 1.490 -2.265
H19 2.595 -0.182 -0.621
H20 0.245 -1.905 -1.537
H21 1.930 -2.390 -1.465
H22 1.423 -1.148 -2.607
H23 1.536 -0.329 1.640
H24 2.024 -1.912 1.016
H25 0.331 -1.441 0.990

Bonds of each atom but hydrogen, with their lengths:
C1: O2 1.433, H12 1.083, H13 1.086, H14 1.086
O2: C1 1.433, C3 1.341
C3: O2 1.341, O4 1.206, C5 1.504
O4: C3 1.206
C5: C3 1.504, C6 1.520, H15 1.092, H16 1.088
C6: C5 1.520, C7 1.508, C9 1.541, H17 1.096
C7: C6 1.508, O8 1.207, H18 1.107
O8: C7 1.207
C9: C6 1.541, C10 1.527, C11 1.524, H19 1.095
C10: C9 1.527, H20 1.089, H21 1.089, H22 1.090
C11: C9 1.524, H23 1.089, H24 1.089, H25 1.092

Double bonds: C3=O4, C7=O8

C6 [C@H]: H17, C7, C9 anticlockwise seen from C5

SMILES: COC(=O)C[C@H](C=O)C(C)C